**Geometry, computed (isolated molecules, Å, at the energy minimum)**

31
C12H14N2O2S
C 2.707 2.183 -0.302
H 1.180 3.650 -0.535
H 2.179 -1.767 2.492
N -0.477 -1.945 -0.010
H -2.241 -2.589 -1.019
C -0.981 2.217 -0.364
C -0.601 -0.559 -0.120
H 3.527 2.882 -0.371
C -1.666 -2.771 -0.106
H -3.480 3.013 -0.435
H -4.038 1.487 -1.124
H -2.726 -0.630 -0.130
C 0.568 0.291 -0.146
H -4.000 1.697 0.620
C 1.948 -0.103 -0.008
O 2.119 -2.608 -0.747
C -3.474 1.933 -0.305
H -2.318 -2.605 0.750
H 3.983 0.477 0.036
H 0.280 -2.314 -0.571
H 0.829 -2.268 1.580
C -2.072 1.401 -0.270
S 2.560 -1.752 0.314
H -1.100 3.287 -0.475
H -1.350 -3.811 -0.095
N 1.842 -2.270 1.683
C 2.968 0.821 -0.085
C 0.332 1.691 -0.306
O 3.950 -1.650 0.607
C 1.412 2.603 -0.396
C -1.858 0.012 -0.160

Structure: CNc1cc(C)cc2cccc(S(N)(=O)=O)c12